Bonds broken and formed, calculated (isolated molecules, 298.15 K, bond dissociation enthalpies in kJ/mol, from a machine-learned potential, ±2 kJ/mol):

N#Cc1cc(=O)cco1 + ClCl → N#Cc1cc(=O)c(Cl)co1 + Cl
Broken: C-H in N#Cc1cc(=O)cco1 489.3, Cl-Cl in ClCl 242.0
Formed: C-Cl in N#Cc1cc(=O)c(Cl)co1 405.1, H-Cl in Cl 431.1
ΔH = 731.3 - 836.2 = -104.9 kJ/mol